**Geometry, computed (isolated molecules, Å, at the energy minimum)**

23
C9H10N2OS
N 0.4641 -0.5466 -0.6860
C 0.2284 1.5418 0.5929
H -0.5170 -3.0716 0.1322
H 2.0339 0.7095 -0.2132
H -0.5003 -0.5087 -2.5525
C 0.5902 -3.3811 -1.6115
C -1.1950 3.0565 1.6397
H -0.8024 3.0532 -0.5437
H -1.2135 -1.6118 -1.3778
C 0.9814 0.8007 -0.4674
C 0.5127 -2.9713 -0.2118
S 0.3137 1.0817 2.2494
C 1.0238 -1.5485 0.0305
O 1.9120 -1.3646 0.8455
H 0.8911 1.3479 -1.4060
C -0.7343 -0.6469 -1.4969
C -0.7820 2.3148 2.7085
H -1.4397 0.1218 -1.1800
H -1.8811 3.8852 1.7165
N 0.6500 -3.6786 -2.7270
C -0.6143 2.6063 0.4219
H 1.1373 -3.6213 0.3942
H -1.0590 2.4317 3.7426

Structure: CN(Cc1cccs1)C(=O)CC#N

26
C9H12N2O2S
O 2.1173 0.9201 0.0040
C -0.3740 1.7017 0.6191
C 1.9142 -2.1998 0.4436
S -0.2539 1.0151 -2.1066
C -1.7164 0.8052 -2.9723
H -1.0894 2.0927 1.3431
H -0.1988 -1.3831 1.9983
H -1.6933 0.5301 -4.0132
C 2.1627 -1.0201 1.3754
H 2.5852 -1.0607 -1.1180
C -0.6515 -0.4050 1.8809
H -3.1613 1.5996 -0.0736
C 1.5082 0.2244 0.8133
C -2.4512 1.3762 -0.8568
H -1.5527 -0.5294 1.2794
N 0.2439 0.5135 1.1987
H 1.8191 -1.2944 2.3660
H -0.9327 -0.0126 2.8587
H 2.0918 -2.6767 -1.5189
C -2.8108 1.0309 -2.1887
N 2.3326 -1.9906 -0.8275
H 3.2295 -0.8094 1.4050
H -3.8264 0.9553 -2.5442
C -1.0977 1.4097 -0.6585
O 1.3950 -3.2303 0.8276
H 0.4106 2.4374 0.4652

Structure: CN(Cc1cccs1)C(=O)CC(N)=O

29
C11H15NOS
C 1.3886 1.9060 0.2296
C -2.7150 -1.9869 -0.1062
H 2.3970 0.6897 1.7008
H 3.1774 3.1185 -0.2600
H 1.9262 1.6755 -1.8991
C -2.9382 -0.8044 -2.0792
H 0.5290 0.3426 2.4337
C -3.6052 -1.4155 -1.0568
C -1.3978 -1.8064 -0.4284
H 1.6727 4.1026 0.0278
H 0.4727 2.0610 0.7839
H -1.0521 0.0387 1.6967
H -4.6808 -1.4528 -0.9818
H 0.4932 -2.8037 -0.2485
N 0.5346 -1.1120 0.9263
C 1.5302 -0.5776 0.1575
C 2.0979 3.1461 -0.2348
H -3.3552 -0.2912 -2.9293
H -3.0302 -2.5149 0.7824
O 1.8624 -1.0952 -0.9002
C 2.2019 0.6956 0.6283
H -0.3449 -1.1402 2.8107
H 0.4235 2.6666 -1.6200
H 3.1604 0.7221 0.1130
C 1.3517 2.2884 -1.2207
C -0.1166 -0.4240 2.0214
H -0.5430 -2.8644 1.1886
S -1.2391 -0.9274 -1.9003
C -0.2013 -2.2368 0.3646

Structure: CN(Cc1cccs1)C(=O)CC1CC1

27
C10H13NO2S
C -0.5748 -1.9872 -0.2716
H -1.6011 -2.0224 -0.6198
O -3.8055 1.9887 -1.3353
H 1.9478 -1.9000 -0.9992
C 2.5089 0.5381 2.7973
H -0.0923 -2.9239 -0.5471
H 1.9910 -0.1937 -1.4731
S 1.8481 1.0162 1.2912
H -0.5691 -1.9053 0.8181
C 1.5898 -0.9003 -0.7522
H -2.3488 0.1376 -0.2288
C 2.8674 -0.7788 2.8026
O 0.2223 1.2862 -1.4972
C -0.4435 0.3002 -1.2149
H 3.3077 -1.2747 3.6535
H -2.1356 2.0296 -2.6429
H -2.3561 -0.4132 -1.8945
H -2.7083 3.7739 -0.9513
H -2.6494 2.5061 0.3773
N 0.1397 -0.8917 -0.8962
H 2.6029 1.2534 3.5970
H 2.7978 -2.4512 1.3470
C 2.0383 -0.5655 0.6379
C -2.4404 1.7065 -1.6561
C -1.9588 0.3532 -1.2254
C -2.7699 2.7301 -0.6755
C 2.5917 -1.4119 1.5592

Structure: CN(Cc1cccs1)C(=O)C[C@@H]1CO1